Conformers of C[C@@H]1CC[C@H](N)[C@H](S)O1 (computed, gas phase, atoms numbered as in the SMILES, hydrogens last, machine-learned potential, ±0.1 kcal/mol):

| conformer | shape | relative energy (kcal/mol) |
| --- | --- | --- |
| 1 | C4-C5-N6-H19 -59°; C5-C7-S8-H22 -38°; C1 on C2 equatorial; N6 on C5 axial; S8 on C7 equatorial | 0.00 |
| 2 | C4-C5-N6-H19 -75°; C5-C7-S8-H22 -63°; C1 on C2 equatorial; N6 on C5 axial; S8 on C7 equatorial | 0.14 |
| 3 | C4-C5-N6-H19 178°; C5-C7-S8-H22 63°; C1 on C2 equatorial; N6 on C5 axial; S8 on C7 equatorial | 1.45 |
| 4 | C4-C5-N6-H19 52°; C5-C7-S8-H22 -73°; C1 on C2 equatorial; N6 on C5 axial; S8 on C7 equatorial | 1.65 |
| 5 | C4-C5-N6-H19 73°; C5-C7-S8-H22 61°; C1 on C2 equatorial; N6 on C5 axial; S8 on C7 equatorial | 2.88 |